Calculated geometry and vibrations (gas phase, Å, at the energy minimum)

N/C=C\C=C\CF, C5H8FN

Frequencies (harmonic, cm-1): 54, 114, 133, 184, 266, 326, 416, 464, 528, 596, 654, 762, 842, 951, 972, 988, 1017, 1048, 1125, 1137, 1215, 1262, 1305, 1320, 1344, 1403, 1461, 1515, 1656, 1683, 1716, 3053, 3106, 3132, 3163, 3186, 3204, 3586, 3691
Zero-point energy: 78.0 kcal/mol
Entropy at 298.15 K (vibrations below 60 cm^-1 counted as 60): 368.3 J/(mol K)
Rotational constants (GHz): 8.872, 0.913, 0.866

15
N/C=C\C=C\CF
H -0.55 0.40 -2.42
C -0.56 -1.16 -0.26
C 1.19 1.49 1.90
N -0.71 -0.58 -2.62
F 0.42 2.21 2.81
C 0.47 0.26 1.47
H 0.26 -0.48 2.24
H 1.39 2.14 1.04
H 2.13 1.26 2.40
H -1.36 -0.70 -3.39
C 0.11 0.03 0.20
H 0.34 0.80 -0.53
H -1.42 -2.33 -1.78
H -0.77 -1.93 0.47
C -0.94 -1.40 -1.53

Nc1ccccc1CCO, C8H11NO

Frequencies (harmonic, cm-1): 77, 117, 142, 212, 269, 315, 348, 412, 427, 447, 488, 531, 572, 604, 711, 737, 760, 770, 847, 869, 880, 951, 963, 987, 1038, 1061, 1079, 1101, 1167, 1174, 1192, 1224, 1239, 1305, 1343, 1352, 1372, 1396, 1414, 1489, 1498, 1512, 1538, 1634, 1653, 1678, 3028, 3042, 3092, 3108, 3164, 3168, 3191, 3209, 3541, 3647, 3823
Zero-point energy: 112.8 kcal/mol
Entropy at 298.15 K (vibrations below 60 cm^-1 counted as 60): 391.3 J/(mol K)
Rotational constants (GHz): 2.267, 1.054, 0.831

21
Nc1ccccc1CCO
H -1.39 1.14 2.12
C -0.42 -0.35 -0.06
C 1.73 -0.83 -1.05
N 0.51 1.15 -1.73
C -1.65 0.50 0.08
H -1.89 0.97 -0.88
O -0.41 2.46 0.87
H 1.37 1.40 -2.19
H 2.71 -2.62 -0.42
C -1.50 1.59 1.14
C 0.62 0.01 -0.93
H 0.89 -3.25 1.16
H -1.10 -1.80 1.35
H 2.53 -0.55 -1.74
H -2.50 -0.13 0.35
H -2.39 2.22 1.15
C -0.29 -1.52 0.69
H 0.11 1.95 -1.25
H 0.40 1.98 1.09
C 1.84 -1.99 -0.31
C 0.82 -2.35 0.57

Cc1ccccc1Cc1ccc2c(c1)COCS2, C16H16OS

Frequencies (harmonic, cm-1): 17, 35, 44, 77, 109, 132, 159, 181, 203, 267, 288, 321, 338, 368, 396, 399, 414, 436, 453, 487, 516, 532, 554, 618, 639, 686, 715, 728, 738, 752, 768, 789, 825, 859, 884, 894, 929, 948, 961, 970, 972, 988, 998, 1010, 1042, 1061, 1068, 1085, 1132, 1146, 1168, 1175, 1181, 1199, 1216, 1234, 1253, 1257, 1285, 1316, 1319, 1329, 1336, 1340, 1347, 1396, 1417, 1447, 1475, 1482, 1488, 1494, 1500, 1507, 1522, 1531, 1611, 1628, 1652, 1656, 2985, 3020, 3031, 3033, 3070, 3096, 3107, 3127, 3138, 3154, 3167, 3168, 3172, 3187, 3190, 3205
Zero-point energy: 175.2 kcal/mol
Entropy at 298.15 K (vibrations below 60 cm^-1 counted as 60): 525.3 J/(mol K)
Rotational constants (GHz): 0.808, 0.202, 0.183

34
Cc1ccccc1Cc1ccc2c(c1)COCS2
H 0.37 -0.72 -0.86
C 1.70 0.35 1.28
C -0.50 2.40 -1.83
H 0.03 4.20 -0.78
H -2.71 2.28 -4.70
C 0.04 -1.30 2.23
H 1.27 3.02 1.00
H -1.29 -2.81 2.96
C 0.11 3.12 -0.80
C -1.02 0.15 -2.93
C 1.24 -1.05 1.55
H -1.72 -0.54 3.19
C -0.36 -2.62 2.43
C 2.01 -2.13 1.10
C 0.41 -3.69 1.98
H -3.03 1.62 -3.08
H -0.27 0.42 3.49
C -0.81 -0.17 2.73
H 2.75 0.33 0.99
C 0.81 2.45 0.20
H 2.20 -4.26 0.95
H -0.30 -0.59 -3.27
O -1.42 0.85 -4.10
C 0.30 0.36 -0.84
H -1.07 0.52 1.93
C -2.26 1.92 -3.78
C 0.91 1.06 0.20
C 1.60 -3.44 1.31
H 1.64 0.95 2.19
H 2.93 -1.93 0.58
H -1.89 -0.38 -2.51
H 0.07 -4.70 2.15
S -1.34 3.32 -3.08
C -0.39 1.01 -1.86

O=C[C@@H](F)/C=C/c1ccco1, C8H7FO2

Frequencies (harmonic, cm-1): 42, 57, 92, 110, 132, 218, 259, 326, 413, 452, 485, 604, 619, 672, 751, 801, 810, 846, 882, 899, 910, 953, 993, 1017, 1033, 1091, 1104, 1142, 1188, 1224, 1278, 1298, 1303, 1319, 1344, 1399, 1429, 1531, 1610, 1714, 1791, 2955, 3070, 3191, 3200, 3259, 3271, 3294
Zero-point energy: 83.5 kcal/mol
Entropy at 298.15 K (vibrations below 60 cm^-1 counted as 60): 422.6 J/(mol K)
Rotational constants (GHz): 2.818, 0.493, 0.434

18
O=C[C@@H](F)/C=C/c1ccco1
O -0.31 -3.77 1.60
H 3.43 1.85 -0.65
F -2.65 -1.70 0.11
H -1.82 -2.58 2.25
C 2.36 1.96 -0.58
C 0.34 1.16 -0.35
H 1.83 4.05 -0.75
C -0.64 0.11 -0.17
C -1.16 -2.93 1.44
C -0.35 -1.19 -0.09
H -1.34 -3.00 -0.69
H 0.68 -1.54 -0.15
H -1.67 0.44 -0.11
O 1.65 0.81 -0.41
C 0.21 2.51 -0.47
H -0.72 3.06 -0.46
C -1.38 -2.25 0.10
C 1.53 3.03 -0.62